# Interaction energies of C=NC(=O)CO and O=c1cccc[nH]1, H···O (computed, isolated molecules, molecules kept rigid in the shapes that they have in contact, zero with the same shapes far apart, machine-learned potential, ±0.4 kJ/mol)

| distance (Å) | interaction energy (kJ/mol) |
| --- | --- |
| 1.32 | -32 |
| 1.52 | -69 |
| 1.72 | -77 |
| 1.92 | -73 |
| 2.12 | -64 |
| 2.42 | -49 |
| 2.72 | -37 |
| 3.22 | -22 |
| 3.72 | -14 |
| 4.72 | -6 |
| 5.72 | -3 |
| 7.72 | -1 |